One bond to hydrogen stretched or pressed, calculated positions (Å) and forces (meV/Å, ±9). Atoms in the order of the SMILES, hydrogens last

| molecule | bond | relaxed length (Å) | length (Å) | force on H, away from its neighbour (meV/Å) | energy above the relaxed shape (meV) |
| --- | --- | --- | --- | --- | --- |
| C/C=C/C=C/c1ccc(Cl)cc1 | C7–H20 | 1.082 | 0.995 | 3857 | 153 |

## C/C=C/C=C/c1ccc(Cl)cc1

Positions:
C1 -1.095 0.237 -4.737
C2 -0.963 0.601 -3.295
C3 -0.399 -0.184 -2.365
C4 -0.281 0.181 -0.969
C5 0.289 -0.616 -0.047
C6 0.447 -0.331 1.378
C7 1.017 -1.305 2.203
C8 1.191 -1.095 3.566
C9 0.790 0.112 4.116
Cl10 0.999 0.391 5.812
C11 0.222 1.104 3.324
C12 0.055 0.879 1.967
H13 -2.140 0.247 -5.049
H14 -0.689 -0.754 -4.928
H15 -0.566 0.951 -5.371
H16 -1.353 1.567 -2.990
H17 -0.003 -1.151 -2.656
H18 -0.685 1.146 -0.685
H19 0.673 -1.576 -0.373
H20 1.303 -2.171 1.804
H21 1.632 -1.856 4.193
H22 -0.082 2.038 3.771
H23 -0.384 1.660 1.363

Forces:
C1 13 7 -7
C2 7 -23 -5
C3 -5 19 23
C4 9 -18 -28
C5 -9 5 32
C6 -18 117 83
C7 -1067 3211 1481
C8 -30 63 -18
C9 -1 16 32
Cl10 -2 7 1
C11 12 -40 -16
C12 3 -32 -24
H13 0 1 -1
H14 -1 2 -4
H15 -11 -3 7
H16 -6 13 6
H17 0 -9 -6
H18 -2 12 3
H19 7 -23 -17
H20 1111 -3356 -1543
H21 1 -2 -2
H22 -4 18 10
H23 -8 18 -7